Calculated geometry (isolated molecules, Å, at the energy minimum)

21
C10H10O
O -2.56 -0.05 -0.86
C 0.08 1.07 1.98
C 1.95 -0.76 1.69
C 1.28 -1.32 -0.46
H 0.49 1.41 -0.91
C 0.21 -0.46 0.15
H 1.23 -1.79 -1.42
H -1.19 -1.19 -2.03
H 0.11 1.45 2.99
C -1.52 0.84 -1.25
C 2.24 -1.53 0.48
H -0.68 -1.09 0.31
C 0.78 -0.11 1.50
C -1.84 -0.32 -2.07
H 3.10 -2.17 0.36
C -0.55 1.64 0.94
H 2.61 -0.67 2.54
H -1.88 1.81 -1.59
H -2.41 -0.20 -2.98
C -0.30 0.90 -0.36
H -1.15 2.54 0.99
SMILES: C1=C[C@H]2C(=C1)C=C[C@@H]2[C@H]1CO1

24
C7H13NO3
H 2.97 -1.38 1.62
H -2.91 -0.16 -0.78
C 0.98 0.14 0.47
O -0.49 2.53 0.74
H -0.42 -1.53 -0.63
C -1.22 1.36 0.45
H 1.49 1.09 0.59
H -1.56 0.88 1.37
H 3.87 -1.77 0.09
H 2.14 -0.59 -1.24
H 0.73 -0.23 1.48
O -1.05 -0.84 -0.43
O -2.69 2.96 -0.52
N -3.26 0.78 -0.78
H -4.04 1.03 -1.36
H -1.05 3.25 0.42
C 2.92 -1.58 0.56
C -0.32 0.38 -0.29
C 1.72 -2.34 0.05
H -0.08 0.79 -1.28
H 0.99 -2.64 0.79
C 1.87 -0.86 -0.22
H 1.87 -3.03 -0.76
C -2.46 1.77 -0.35
SMILES: NC(=O)[C@H](O)[C@H](O)CC1CC1

25
C9H10FNO3S
F 3.79 -3.12 -0.06
H -2.43 -1.23 1.96
H 1.38 0.38 -1.50
O -0.64 1.51 -2.21
H 2.71 -2.60 2.22
O -1.76 3.15 -0.73
H 1.09 -0.75 2.62
H 0.56 2.01 0.43
S -1.61 1.80 -1.20
N -2.08 0.01 0.62
C 1.51 -0.90 1.63
C 0.17 1.08 0.83
C 2.41 -1.94 1.42
H -3.08 0.15 -1.99
C 1.14 -0.06 0.59
C 2.57 -1.30 -0.91
H 0.02 1.22 1.91
O -1.67 -0.67 1.77
H -3.90 1.33 -0.92
C 2.92 -2.12 0.15
C -3.18 1.19 -1.72
C 1.68 -0.27 -0.68
C -1.18 0.82 0.23
H -3.43 1.80 -2.58
H 3.00 -1.48 -1.88
SMILES: CS(=O)(=O)/C(Cc1ccc(F)cc1)=N/O

25
C9H10FNO3S
O 1.91 1.57 -0.75
S 1.09 2.15 0.28
C -1.32 -1.35 -0.20
C 0.69 -1.24 -1.51
C -0.60 1.69 -0.15
H 1.88 -3.05 -1.55
C 1.38 1.26 1.77
H -2.22 -0.88 0.19
N -1.63 2.01 0.53
C 0.98 -2.56 -1.18
H 2.41 1.48 2.05
O -1.34 2.72 1.69
H -0.14 1.17 -2.16
C -0.46 -0.62 -1.03
F 0.39 -4.52 -0.05
H 1.26 0.20 1.57
H 0.69 1.62 2.53
H -1.70 -3.25 0.77
C -0.79 0.82 -1.36
C 0.11 -3.25 -0.37
H -2.21 2.91 2.04
H 1.37 -0.67 -2.12
H -1.83 0.91 -1.67
O 1.14 3.55 0.53
C -1.05 -2.67 0.13
SMILES: CS(=O)(=O)/C(Cc1ccc(F)cc1)=N\O

28
C9H17NO
H -1.34 -1.08 -2.59
C -1.35 -1.62 3.03
H -1.95 -1.93 3.87
C -1.32 -2.32 1.90
H -0.10 -2.22 -2.11
C -0.63 -1.33 -1.79
H 2.27 3.79 1.32
H 3.42 2.77 0.48
C -0.27 1.12 -1.18
C 0.37 -0.19 -1.63
H 0.99 2.78 -1.64
C 1.39 2.17 0.26
H -0.83 0.96 -0.26
H -0.76 -0.71 3.14
C -0.52 -1.92 0.69
H -2.10 -0.83 -0.27
N 0.71 2.15 -0.91
H 0.07 -1.04 0.94
H -2.05 -2.52 -0.70
O 1.17 1.37 1.16
C -1.42 -1.65 -0.52
H 1.14 -0.46 -0.91
H 0.88 -0.02 -2.59
H -1.92 -3.22 1.82
H 2.46 3.94 -0.43
C 2.45 3.24 0.40
H 0.18 -2.73 0.44
H -0.96 1.49 -1.94
SMILES: C=CCCCCCNC(C)=O